# Geometry, computed (gas phase, Å, at the energy minimum)

13
C3H6ClNO2
C 0.119 0.263 -0.282
H -1.998 0.447 -0.534
H -1.030 0.607 -2.034
N 1.075 0.873 -0.870
H -1.314 -1.490 1.150
H 0.946 -1.087 1.142
O 2.191 0.963 -0.027
Cl -1.411 -1.642 -1.420
C -1.126 0.102 -1.080
H 2.818 1.448 -0.567
H 0.571 0.501 1.778
O -1.045 -0.700 1.625
C 0.205 -0.284 1.120
SMILES: OC/C(CCl)=N\O

20
C7H9NO3
N 0.177 2.392 1.388
C 0.028 -2.196 -1.684
H -0.382 -2.485 -2.633
O -0.652 -1.221 -1.012
H 0.434 1.295 -1.418
C -0.200 1.448 0.615
O 0.288 1.978 2.727
H -0.137 -0.110 2.066
H -1.617 -0.049 1.119
H 0.580 2.783 3.157
C -0.530 0.046 1.066
C 1.101 -2.600 -0.967
H -1.652 0.563 -1.509
C 0.015 -1.002 0.163
C 1.093 -1.820 0.237
H 1.794 -1.864 1.051
H 1.807 -3.358 -1.253
H -0.186 2.882 -0.939
C -0.336 1.811 -0.837
O -1.627 1.508 -1.336
SMILES: OC/C(Cc1ccco1)=N/O

11
C2H5NO3
N -0.417 0.220 0.982
C 0.987 0.307 -0.955
O -0.832 -1.234 -0.779
H 1.194 1.476 0.559
C -0.155 -0.254 -0.173
H -1.637 -0.049 2.381
H 0.592 0.684 -1.902
O 1.666 1.325 -0.266
O -1.537 -0.456 1.519
H -1.535 -1.510 -0.177
H 1.674 -0.509 -1.188
SMILES: OC/C(O)=N/O

17
C4H6F3NO3
C -0.761 2.522 -0.001
H -1.646 -1.060 0.685
O 1.986 -0.373 0.878
C -0.390 -1.808 -0.896
N 1.119 0.711 0.629
H -0.074 -1.676 1.227
F -1.902 3.119 -0.297
H 1.536 -1.611 -0.686
O -1.053 1.196 0.142
C -0.064 0.289 0.437
F -0.284 3.058 1.110
H -0.727 -1.147 -1.700
F 0.097 2.746 -0.984
H 2.820 0.074 1.039
O 0.939 -2.230 -1.114
H -1.010 -2.702 -0.919
C -0.584 -1.109 0.451
SMILES: OCC/C(=N\O)OC(F)(F)F

20
C7H9NO2S
C 2.274 -1.649 1.949
C -1.128 2.588 -0.729
H 0.807 2.014 -0.019
N -1.128 -0.062 -1.251
C -0.282 0.214 -0.322
C -0.226 1.669 0.078
H 0.297 -2.663 -0.533
H -0.491 1.751 1.135
H -0.964 3.613 -0.402
H 2.067 -3.636 1.131
O -2.501 2.324 -0.529
H -0.869 2.525 -1.789
S 1.596 -0.116 1.650
H 3.008 -1.772 2.727
O -1.160 -1.413 -1.605
H -2.646 1.441 -0.882
C 0.597 -0.724 0.372
H -1.827 -1.423 -2.295
C 1.767 -2.600 1.107
C 0.809 -2.078 0.207
SMILES: OCC/C(=N/O)c1cccs1